# Proton affinities of N#CC(N)CCl (computed, isolated molecules, 298.15 K, ±0.018 eV)

ion formed	atom	proton affinity (eV)
N#CC([NH3+])CCl	N	8.633
[NH+]#CC(N)CCl	N	8.129